Calculated reaction energies (isolated molecules, 298.15 K, machine-learned potential, ±0.9 kcal/mol)

reaction: type | heat of reaction (kcal/mol) | Gibbs energy of reaction (kcal/mol)
COc1ccc(CC(N=O)S(C)=O)cc1 + O[N+](=O)[O-] (nitric acid) = COc1ccc(CC(N=O)S(C)=O)c([N+](=O)[O-])c1 + O (water): nitration of the aromatic ring with nitric acid | -28.9 | -26.7
COc1ccc(CC(N=O)S(C)=O)cc1 + ClCl (chlorine) = COc1ccc(CC(Cl)(N=O)S(C)=O)cc1 + Cl (hydrogen chloride): chlorination of a saturated carbon | -29.0 | -27.7
COc1ccc(CC(N=O)S(C)=O)cc1 + ClCl (chlorine) = COc1ccc(CC(N=O)S(C)=O)cc1Cl + Cl (hydrogen chloride): chlorination of the aromatic ring | -27.9 | -27.2
COc1ccc(CC(N=O)S(C)=O)cc1 + O[N+](=O)[O-] (nitric acid) = COc1ccc(CC(N=O)S(C)=O)cc1[N+](=O)[O-] + O (water): nitration of the aromatic ring with nitric acid | -23.8 | -22.0